# Electron affinities of radicals (computed, isolated molecules, 298.15 K, ±0.5 kcal/mol)

radical: anion, electron affinity (kcal/mol)
[CH2]C(=O)CC(C)OC: [CH2-]C(=O)CC(C)OC, 46.1
COC(C)[CH]C(C)=O: COC(C)[CH-]C(C)=O, 47.2
O=C1[CH]C(F)CCN1C1CC1: O=C1[CH-]C(F)CCN1C1CC1, 48.1